Enthalpies of isomers, computed (isolated molecules, 298.15 K):

C8H13ClO2 (±0.009 eV)

| isomer | enthalpy above the lowest of these (eV) |
| --- | --- |
| O=C(O)C[C@H]1CC[C@@H](CCl)C1 | 0.000 |
| O=C(O)C[C@H]1CC[C@H](CCl)C1 | 0.014 |

C10H18 (±0.02 eV)

| isomer | enthalpy above the lowest of these (eV) |
| --- | --- |
| C=CC/C=C/CC(C)(C)C | 0.000 |
| CC(C)C/C=C/CC1CC1 | 0.355 |
| C=CCCCCC1CCC1 | 0.434 |
| C=CCCCCCC1CC1 | 0.533 |
| C#CCCCCC(C)(C)C | 0.539 |
| C#CCCCCCC(C)C | 0.635 |
| CC(CC1CC1)CC1CC1 | 0.746 |
| C(CCC1CC1)CC1CC1 | 0.791 |

C14H26N4S (±0.04 eV)

| isomer | enthalpy above the lowest of these (eV) |
| --- | --- |
| Cc1nc(CN[C@]2(CN)CCC[C@@H](CN)[C@H]2C)cs1 | 0.000 |
| Cn1ccc2c1CN[C@H](SCN)[C@@H]2[C@H](N)C(C)(C)C | 0.414 |
| CC(C)(C)c1ccn(CNCSC2NCCCN2)c1 | 0.760 |
| C#C[C@H]1CCN(C(C)(C)CNN)[C@@H]2CSNCC[C@H]12 | 3.581 |